Bond dissociation enthalpies (computed, isolated molecules, 298.15 K, ±2 kJ/mol)

**O=COC1CCCCN1**

bond: radicals formed; bond dissociation enthalpy (kJ/mol)
C-O: formyl radical, [CH]=O + [O]C1CCCCN1; 425
C-O: [O]C=O + [CH]1CCCCN1; 386
C-H: O=[C]OC1CCCCN1 + hydrogen atom, [H]; 406
C-H: O=CO[C]1CCCCN1 + hydrogen atom, [H]; 416
C-H: O=COC1[CH]CCCN1 + hydrogen atom, [H]; 422
C-H: O=COC1C[CH]CCN1 + hydrogen atom, [H]; 417
C-H: O=COC1CC[CH]CN1 + hydrogen atom, [H]; 426
C-H: O=COC1CCC[CH]N1 + hydrogen atom, [H]; 388
N-H: O=COC1CCCC[N]1 + hydrogen atom, [H]; 414

**CS(=O)C[N+](=O)[O-]**

C-S: methyl radical, [CH3] + O=[S]C[N+](=O)[O-]; 232
C-S: C[S]=O + [CH2][N+](=O)[O-]; 201
C-H: [CH2]S(=O)C[N+](=O)[O-] + hydrogen atom, [H]; 428
C-H: CS(=O)[CH][N+](=O)[O-] + hydrogen atom, [H]; 406
C-N: [CH2]S(C)=O + O=[N+][O-]; 229

**C#CC1(C)CCCCC1**

C-C: [C]#C + C[C]1CCCCC1; 516
C-C: C#C[C]1CCCCC1 + methyl radical, [CH3]; 326
C-H: [C]#CC1(C)CCCCC1 + hydrogen atom, [H]; 556
C-H: C#CC1([CH2])CCCCC1 + hydrogen atom, [H]; 432
C-H: C#CC1(C)[CH]CCCC1 + hydrogen atom, [H]; 419
C-H: C#CC1(C)C[CH]CCC1 + hydrogen atom, [H]; 416
C-H: C#CC1(C)CC[CH]CC1 + hydrogen atom, [H]; 414